## Computed electron affinities of radicals (isolated molecules, 298.15 K, ±1.9 kJ/mol)

{"radical": "[NH]C1=NCCO1", "anion": "[NH-]C1=NCCO1", "electron_affinity_kj_per_mol": 208}
{"radical": "N#C[CH]C1=NCCO1", "anion": "N#C[CH-]C1=NCCO1", "electron_affinity_kj_per_mol": 229}
{"radical": "[NH]C(=O)C1=NCCO1", "anion": "[NH-]C(=O)C1=NCCO1", "electron_affinity_kj_per_mol": 300}